**Electron affinities of radicals (computed, isolated molecules, 298.15 K, from a machine-learned potential, ±0.5 kcal/mol)**

{"radical": "CO[CH]C(=O)CC1CC1", "anion": "CO[CH-]C(=O)CC1CC1", "electron_affinity_kcal_per_mol": 34.7}
{"radical": "COCC(=O)[CH]C1CC1", "anion": "COCC(=O)[CH-]C1CC1", "electron_affinity_kcal_per_mol": 39.3}